**Bond dissociation enthalpy by substituent (calculated, isolated molecules, 298.15 K, from a machine-learned potential, ±0.5 kcal/mol)**

substituent	molecule	product	bond dissociation enthalpy (kcal/mol)
trimethylsilyl	C=CCC(=N)OC[Si](C)(C)C	C=CC[C]=N + C[Si](C)(C)C[O]	89.8
dimethylphosphino	C=CCC(=N)OCP(C)C	C=CC[C]=N + CP(C)C[O]	91.3
phenyl	C=CCC(=N)OCc1ccccc1	C=CC[C]=N + [O]Cc1ccccc1	99.0
H	C=CCC(=N)OC	C=CC[C]=N + C[O]	99.4
ethynyl	C#CCOC(=N)CC=C	C#CC[O] + C=CC[C]=N	99.7
fluoromethyl	C=CCC(=N)OCCF	C=CC[C]=N + [O]CCF	100.0
cyano	C=CCC(=N)OCC#N	C=CC[C]=N + N#CC[O]	100.8

substituent	molecule	product	bond dissociation enthalpy (kcal/mol)
H	CC(C)CC(=O)Nc1ccccc1	CC(C)CC(=O)Nc1c[c]ccc1 + [H]	112.6
methyl	Cc1cccc(NC(=O)CC(C)C)c1	Cc1c[c]cc(NC(=O)CC(C)C)c1 + [H]	112.6
hydroxymethyl	CC(C)CC(=O)Nc1cccc(CO)c1	CC(C)CC(=O)Nc1c[c]cc(CO)c1 + [H]	112.6
cyclopropyl	CC(C)CC(=O)Nc1cccc(C2CC2)c1	CC(C)CC(=O)Nc1c[c]cc(C2CC2)c1 + [H]	112.6
ethyl	CCc1cccc(NC(=O)CC(C)C)c1	CCc1c[c]cc(NC(=O)CC(C)C)c1 + [H]	112.6
amino	CC(C)CC(=O)Nc1cccc(N)c1	CC(C)CC(=O)Nc1c[c]cc(N)c1 + [H]	112.7
methylthio	CSc1cccc(NC(=O)CC(C)C)c1	CSc1c[c]cc(NC(=O)CC(C)C)c1 + [H]	112.7
methoxy	COc1cccc(NC(=O)CC(C)C)c1	COc1c[c]cc(NC(=O)CC(C)C)c1 + [H]	112.8
methoxycarbonyl	COC(=O)c1cccc(NC(=O)CC(C)C)c1	COC(=O)c1c[c]cc(NC(=O)CC(C)C)c1 + [H]	112.8
ethynyl	C#Cc1cccc(NC(=O)CC(C)C)c1	C#Cc1c[c]cc(NC(=O)CC(C)C)c1 + [H]	112.9
mercapto	CC(C)CC(=O)Nc1cccc(S)c1	CC(C)CC(=O)Nc1c[c]cc(S)c1 + [H]	112.9
vinyl	C=Cc1cccc(NC(=O)CC(C)C)c1	C=Cc1c[c]cc(NC(=O)CC(C)C)c1 + [H]	112.9
hydroxy	CC(C)CC(=O)Nc1cccc(O)c1	CC(C)CC(=O)Nc1c[c]cc(O)c1 + [H]	112.9
carbamoyl	CC(C)CC(=O)Nc1cccc(C(N)=O)c1	CC(C)CC(=O)Nc1c[c]cc(C(N)=O)c1 + [H]	113.0
formyl	CC(C)CC(=O)Nc1cccc(C=O)c1	CC(C)CC(=O)Nc1c[c]cc(C=O)c1 + [H]	113.0
carboxy	CC(C)CC(=O)Nc1cccc(C(=O)O)c1	CC(C)CC(=O)Nc1c[c]cc(C(=O)O)c1 + [H]	113.0
methylsulfonyl	CC(C)CC(=O)Nc1cccc(S(C)(=O)=O)c1	CC(C)CC(=O)Nc1c[c]cc(S(C)(=O)=O)c1 + [H]	113.0
fluoro	CC(C)CC(=O)Nc1cccc(F)c1	CC(C)CC(=O)Nc1c[c]cc(F)c1 + [H]	113.2
cyano	CC(C)CC(=O)Nc1cccc(C#N)c1	CC(C)CC(=O)Nc1c[c]cc(C#N)c1 + [H]	113.3
nitro	CC(C)CC(=O)Nc1cccc([N+](=O)[O-])c1	CC(C)CC(=O)Nc1c[c]cc([N+](=O)[O-])c1 + [H]	113.3